Calculated electron affinities of radicals (gas phase, 298.15 K, machine-learned potential, ±0.5 kcal/mol):

radical: anion; electron affinity (kcal/mol)
C[C](O)C(=O)OCC(C)(C)C: C[C-](O)C(=O)OCC(C)(C)C; 26.6
CC([O])C(=O)OCC(C)(C)C: CC([O-])C(=O)OCC(C)(C)C; 57.9
C[C](O)C(=O)OCC(N)=O: C[C-](O)C(=O)OCC(N)=O; 40.9
CC([O])C(=O)OCC(N)=O: CC([O-])C(=O)OCC(N)=O; 76.3
CC(O)C(=O)O[CH]C(N)=O: CC(O)C(=O)O[CH-]C(N)=O; 43.8
CC(O)C(=O)OCC([NH])=O: CC(O)C(=O)OCC([NH-])=O; 78.3